## Acidities, computed (isolated molecules, 298.15 K, machine-learned potential, ±0.4 kcal/mol)

### NCCCCCN

{"ion_formed": "[NH-]CCCCCN", "atom": "N", "deprotonation_enthalpy_kcal_per_mol": 395.1}

### NCCCCF

{"ion_formed": "[NH-]CCCCF", "atom": "N", "deprotonation_enthalpy_kcal_per_mol": 391.5}

### NCCCCS

{"ion_formed": "NCCCC[S-]", "atom": "S", "deprotonation_enthalpy_kcal_per_mol": 351.4}

### NCCCN[N+](=O)[O-]

{"ion_formed": "NCCC[N-][N+](=O)[O-]", "atom": "N", "deprotonation_enthalpy_kcal_per_mol": 340.4}

### O=C(CCCF)OO

{"ion_formed": "O=C(CCCF)O[O-]", "atom": "O", "deprotonation_enthalpy_kcal_per_mol": 351.5}
{"ion_formed": "O=C([CH-]CCF)OO", "atom": "C", "deprotonation_enthalpy_kcal_per_mol": 353.2}

### O=C(O)CCCCCl

{"ion_formed": "O=C([O-])CCCCCl", "atom": "O", "deprotonation_enthalpy_kcal_per_mol": 340.4}
{"ion_formed": "O=C(O)[CH-]CCCCl", "atom": "C", "deprotonation_enthalpy_kcal_per_mol": 364.2}